**Heats of reaction (calculated, gas phase, 298.15 K, from a machine-learned potential, ±3 kJ/mol)**

reaction                                                                                    type                                                   ΔH (kJ/mol)  Gibbs energy of reaction (kJ/mol)
CCC1C=C1P(C)C + methane (C) -> ethane (CC) + CC1C=C1P(C)C                                   exchange of groups with methane                        12           9
CCC1C=C1P(C)C + bromine (BrBr) -> CCC1C(Br)C1(Br)P(C)C                                      addition of bromine to the C=C bond                    -201         -148
CCC1C=C1P(C)C + hydrogen chloride (Cl) -> CCC1CC1(Cl)P(C)C                                  addition of hydrogen chloride to the C=C bond          -154         -103
CCC1C=C1P(C)C + hydrogen chloride (Cl) -> CCC1C(Cl)C1P(C)C                                  addition of hydrogen chloride to the C=C bond          -146         -97
CCC1C=C1P(C)C + water (O) -> CCC1C(O)C1P(C)C                                                addition of water to the C=C bond                      -126         -75
CCC1C=C1P(C)C + water (O) -> CCC1CC1(O)P(C)C                                                addition of water to the C=C bond                      -127         -75
CCC1C=C1P(C)C + hydrogen ([H][H]) -> CCC1CC1P(C)C                                           hydrogenation of the C=C bond                          -214         -173
CCC1C=C1P(C)C + hydrogen bromide (Br) -> CCC1C(Br)C1P(C)C                                   addition of hydrogen bromide to the C=C bond           -154         -105
C#Cc1ccc(C=O)s1 + methane (C) -> C#Cc1ccc(C)s1 + formaldehyde (C=O)                         exchange of groups with methane                        51           44
C#Cc1ccc(C=O)s1 + nitric acid (O[N+](=O)[O-]) -> C#Cc1sc(C=O)cc1[N+](=O)[O-] + water (O)    nitration of the aromatic ring with nitric acid        -103         -97
C#Cc1ccc(C=O)s1 + chlorine (ClCl) -> C#Cc1cc(Cl)c(C=O)s1 + hydrogen chloride (Cl)           chlorination of the aromatic ring                      -111         -109
C#Cc1ccc(C=O)s1 + hydrogen cyanide (C#N) -> C#Cc1ccc(C(O)C#N)s1                             addition of hydrogen cyanide to the carbonyl group     -33          13
C#Cc1ccc(C=O)s1 + hydrogen peroxide (OO) -> C#Cc1ccc(C(=O)O)s1 + water (O)                  oxidation of the C(=O)-H group with hydrogen peroxide  -361         -356
C#Cc1ccc(C=O)s1 + hydrogen ([H][H]) -> C=Cc1ccc(C=O)s1                                      hydrogenation of the C#C bond to C=C                   -180         -143
C#Cc1ccc(C=O)s1 + hydroxylamine (NO) -> C#Cc1ccc(C=NO)s1 + water (O)                        oxime formation                                        -53          -48
C#Cc1ccc(C=O)s1 + nitric acid (O[N+](=O)[O-]) -> C#Cc1cc([N+](=O)[O-])c(C=O)s1 + water (O)  nitration of the aromatic ring with nitric acid        -101         -95
CS(=O)(=O)COO + hydrogen ([H][H]) -> CS(=O)(=O)CO + water (O)                               reduction of the hydroperoxide with hydrogen           -322         -333
CS(=O)(=O)COO + chlorine (ClCl) -> O=S(=O)(CCl)COO + hydrogen chloride (Cl)                 chlorination of a saturated carbon                     -85          -84
CS(=O)(=O)COO + dimethyl sulfide (CSC) -> CS(=O)(=O)CO + dimethyl sulfoxide (CS(C)=O)       oxidation of dimethyl sulfide by the hydroperoxide     -194         -195
CS(=O)(=O)COO -> CS(=O)(=O)C=O + water (O)                                                  loss of water from the hydroperoxide                   -210         -260
CS(=O)(=O)COO + chlorine (ClCl) -> CS(=O)(=O)C(Cl)OO + hydrogen chloride (Cl)               chlorination of a saturated carbon                     -107         -105
C=Cc1coc(SC)n1 + bromine (BrBr) -> CSc1nc(C(Br)CBr)co1                                      addition of bromine to the C=C bond                    -108         -60
C=Cc1coc(SC)n1 + hydrogen ([H][H]) -> CCc1coc(SC)n1                                         hydrogenation of the C=C bond                          -117         -82
C=Cc1coc(SC)n1 + hydrogen chloride (Cl) -> CSc1nc(C(C)Cl)co1                                addition of hydrogen chloride to the C=C bond          -56          -12
C=Cc1coc(SC)n1 + hydrogen bromide (Br) -> CSc1nc(C(C)Br)co1                                 addition of hydrogen bromide to the C=C bond           -64          -19
C=Cc1coc(SC)n1 + hydrogen peroxide (OO) -> C=Cc1coc(S(C)=O)n1 + water (O)                   oxidation of the sulfur atom with hydrogen peroxide    -180         -174
C=Cc1coc(SC)n1 + 1,3-butadiene (C=CC=C) -> CSc1nc(C2CC=CCC2)co1                             Diels-Alder reaction with 1,3-butadiene                -157         -96
C=Cc1coc(SC)n1 + chlorine (ClCl) -> C=Cc1coc(SCCl)n1 + hydrogen chloride (Cl)               chlorination of a saturated carbon                     -104         -100
C=Cc1coc(SC)n1 + hydrogen bromide (Br) -> CSc1nc(CCBr)co1                                   addition of hydrogen bromide to the C=C bond           -61          -18